# Calculated conformers (isolated molecules, atoms numbered as in the SMILES, hydrogens last, machine-learned potential, ±0.4 kJ/mol)

## O=C(NCCO)OCCc1ccccc1

conformer: shape | relative energy (kJ/mol)
1: O1-C2-N3-C4 -11°; C2-N3-C4-C5 -73°; N3-C4-C5-O6 -61°; C4-C5-O6-H21 105°; O1-C2-O7-C8 13° | 0.0
2: O1-C2-N3-C4 10°; C2-N3-C4-C5 -71°; N3-C4-C5-O6 83°; C4-C5-O6-H21 -41°; O1-C2-O7-C8 4°; hydrogen bond O6-H···O1 1.88 Å | 4.4
3: O1-C2-N3-C4 10°; C2-N3-C4-C5 -164°; N3-C4-C5-O6 -57°; C4-C5-O6-H21 -71°; O1-C2-O7-C8 2° | 10.2
4: O1-C2-N3-C4 -10°; C2-N3-C4-C5 166°; N3-C4-C5-O6 56°; C4-C5-O6-H21 72°; O1-C2-O7-C8 1° | 10.5
5: O1-C2-N3-C4 8°; C2-N3-C4-C5 -143°; N3-C4-C5-O6 -60°; C4-C5-O6-H21 175°; O1-C2-O7-C8 1° | 11.9

## O=C(NCCO)OCF

1: O1-C2-N3-C4 -8°; C2-N3-C4-C5 65°; N3-C4-C5-O6 -86°; C4-C5-O6-H15 48°; O1-C2-O7-C8 7°; hydrogen bond O6-H···O1 1.90 Å | 0.0
2: O1-C2-N3-C4 -6°; C2-N3-C4-C5 156°; N3-C4-C5-O6 56°; C4-C5-O6-H15 73°; O1-C2-O7-C8 7° | 3.0
3: O1-C2-N3-C4 -2°; C2-N3-C4-C5 -78°; N3-C4-C5-O6 -178°; C4-C5-O6-H15 -168°; O1-C2-O7-C8 9° | 7.2
4: O1-C2-N3-C4 -9°; C2-N3-C4-C5 67°; N3-C4-C5-O6 -86°; C4-C5-O6-H15 47°; O1-C2-O7-C8 -2°; hydrogen bond O6-H···O1 1.90 Å | 9.0
5: O1-C2-N3-C4 11°; C2-N3-C4-C5 91°; N3-C4-C5-O6 62°; C4-C5-O6-H15 -171°; O1-C2-O7-C8 1° | 10.1

## O=C(NCCO)OCS

1: O1-C2-N3-C4 -13°; C2-N3-C4-C5 -91°; N3-C4-C5-O6 -62°; C4-C5-O6-H15 170°; O1-C2-O7-C8 3° | 0.0
2: O1-C2-N3-C4 -6°; C2-N3-C4-C5 84°; N3-C4-C5-O6 61°; C4-C5-O6-H15 -68°; O1-C2-O7-C8 3° | 1.8
3: O1-C2-N3-C4 12°; C2-N3-C4-C5 92°; N3-C4-C5-O6 59°; C4-C5-O6-H15 78°; O1-C2-O7-C8 3° | 4.0
4: O1-C2-N3-C4 164°; C2-N3-C4-C5 -79°; N3-C4-C5-O6 -63°; C4-C5-O6-H15 167°; O1-C2-O7-C8 -4° | 6.4
5: O1-C2-N3-C4 -9°; C2-N3-C4-C5 68°; N3-C4-C5-O6 -84°; C4-C5-O6-H15 45°; O1-C2-O7-C8 -2°; hydrogen bond O6-H···O1 1.88 Å | 9.2

## O=C(NCCc1ccccc1)OCBr

1: O1-C2-N3-C4 12°; C2-N3-C4-C5 80°; N3-C4-C5-C6 59°; C4-C5-C6-C7 -95°; O1-C2-O12-C13 9° | 0.0
2: O1-C2-N3-C4 -11°; C2-N3-C4-C5 -83°; N3-C4-C5-C6 -61°; C4-C5-C6-C7 95°; O1-C2-O12-C13 -10° | 0.0
3: O1-C2-N3-C4 -163°; C2-N3-C4-C5 70°; N3-C4-C5-C6 57°; C4-C5-C6-C7 84°; O1-C2-O12-C13 11° | 3.0
4: O1-C2-N3-C4 173°; C2-N3-C4-C5 -79°; N3-C4-C5-C6 -60°; C4-C5-C6-C7 92°; O1-C2-O12-C13 10° | 7.3
5: O1-C2-N3-C4 -12°; C2-N3-C4-C5 -79°; N3-C4-C5-C6 -61°; C4-C5-C6-C7 -84°; O1-C2-O12-C13 -1° | 9.8

## O=C(NCCc1ccccc1)OCC(F)(F)F

1: O1-C2-N3-C4 -14°; C2-N3-C4-C5 -74°; N3-C4-C5-C6 -58°; C4-C5-C6-C7 -83°; O1-C2-O12-C13 6° | 0.0
2: O1-C2-N3-C4 12°; C2-N3-C4-C5 78°; N3-C4-C5-C6 60°; C4-C5-C6-C7 82°; O1-C2-O12-C13 1° | 3.4
3: O1-C2-N3-C4 11°; C2-N3-C4-C5 77°; N3-C4-C5-C6 58°; C4-C5-C6-C7 -96°; O1-C2-O12-C13 6° | 3.4
4: O1-C2-N3-C4 10°; C2-N3-C4-C5 -155°; N3-C4-C5-C6 -58°; C4-C5-C6-C7 101°; O1-C2-O12-C13 0° | 6.1

## O=C(NCCc1ccccc1)OCO

1: O1-C2-N3-C4 -13°; C2-N3-C4-C5 -75°; N3-C4-C5-C6 -59°; C4-C5-C6-C7 93°; O1-C2-O12-C13 -3°; hydrogen bond O14-H···O1 2.17 Å | 0.0
2: O1-C2-N3-C4 9°; C2-N3-C4-C5 80°; N3-C4-C5-C6 61°; C4-C5-C6-C7 80°; O1-C2-O12-C13 -1°; hydrogen bond O14-H···O1 2.17 Å | 1.3
3: O1-C2-N3-C4 8°; C2-N3-C4-C5 77°; N3-C4-C5-C6 -177°; C4-C5-C6-C7 78°; O1-C2-O12-C13 3°; hydrogen bond O14-H···O1 2.17 Å | 4.0
4: O1-C2-N3-C4 16°; C2-N3-C4-C5 92°; N3-C4-C5-C6 -58°; C4-C5-C6-C7 94°; O1-C2-O12-C13 -5°; hydrogen bond O14-H···O1 2.16 Å | 5.2
5: O1-C2-N3-C4 -169°; C2-N3-C4-C5 77°; N3-C4-C5-C6 60°; C4-C5-C6-C7 -92°; O1-C2-O12-C13 -3°; hydrogen bond O14-H···O1 2.14 Å | 5.7